Molecules relaxed and distorted, calculated positions (Å). Atoms in the order of the SMILES, hydrogens last

# CP(C)(=O)CBr

Relaxed:
atom x y z
C1 -1.620 -0.006 0.378
P2 0.139 -0.336 0.532
C3 0.945 1.269 0.512
O4 0.504 -1.194 1.675
C5 0.622 -1.141 -1.025
Br6 0.196 -0.121 -2.621
H7 -1.947 0.504 1.282
H8 -2.151 -0.953 0.303
H9 -1.843 0.609 -0.491
H10 2.023 1.117 0.534
H11 0.653 1.806 1.413
H12 0.672 1.848 -0.366
H13 0.111 -2.096 -1.104
H14 1.696 -1.306 -1.021

115.9 kcal/mol higher:
atom x y z
C1 -1.636 0.050 0.414
P2 0.187 -0.225 0.464
C3 0.818 1.248 0.479
O4 0.649 -1.198 1.794
C5 0.531 -1.142 -0.763
Br6 0.186 -0.224 -2.706
H7 -1.711 0.479 1.265
H8 -2.127 -0.936 0.434
H9 -1.791 0.441 -0.497
H10 2.030 0.960 0.311
H11 0.747 1.657 1.287
H12 0.649 1.795 -0.441
H13 0.028 -2.079 -1.046
H14 1.675 -1.237 -1.052

# CS/C=C/OCc1ccc(C(F)(F)F)cc1

Relaxed:
atom x y z
C1 -1.248 0.615 3.484
S2 -2.118 -0.945 3.222
C3 -1.550 -1.329 1.609
C4 -0.824 -2.437 1.409
O5 -0.397 -2.943 0.227
C6 -0.782 -2.238 -0.941
C7 -0.054 -0.930 -1.118
C8 -0.664 0.114 -1.809
C9 0.005 1.314 -2.012
C10 1.293 1.472 -1.516
C11 2.005 2.782 -1.677
F12 1.824 3.576 -0.610
F13 3.325 2.619 -1.815
F14 1.571 3.461 -2.743
C15 1.910 0.438 -0.820
C16 1.237 -0.760 -0.625
H17 -0.174 0.453 3.525
H18 -1.592 1.016 4.434
H19 -1.487 1.322 2.692
H20 -1.842 -0.669 0.804
H21 -0.519 -3.065 2.234
H22 -1.862 -2.073 -0.937
H23 -0.541 -2.912 -1.763
H24 -1.671 -0.007 -2.187
H25 -0.470 2.122 -2.549
H26 2.912 0.568 -0.437
H27 1.709 -1.566 -0.082

24.3 kcal/mol higher:
atom x y z
C1 -1.248 0.615 3.484
S2 -2.118 -0.945 3.222
C3 -1.550 -1.329 1.609
C4 -0.824 -2.437 1.409
O5 -0.397 -2.943 0.227
C6 -0.782 -2.238 -0.941
C7 -0.054 -0.930 -1.118
C8 -0.664 0.114 -1.809
C9 0.005 1.314 -2.012
C10 1.293 1.472 -1.516
C11 2.005 2.782 -1.677
F12 1.824 3.576 -0.610
F13 3.325 2.619 -1.815
F14 1.571 3.461 -2.743
C15 1.910 0.438 -0.820
C16 1.237 -0.760 -0.625
H17 -0.174 0.453 3.525
H18 -1.592 1.016 4.434
H19 -1.487 1.322 2.692
H20 -1.842 -0.669 0.804
H21 -0.519 -3.065 2.234
H22 -1.862 -2.073 -0.937
H23 -0.541 -2.912 -1.763
H24 -1.671 -0.007 -2.187
H25 -0.470 2.122 -2.549
H26 3.213 0.607 -0.323
H27 1.709 -1.566 -0.082

# OCC/C=C\[C@H]1C[C@H]1Oc1ccccc1

Relaxed:
atom x y z
O1 -2.329 2.355 2.602
C2 -1.967 1.283 3.453
C3 -1.343 0.126 2.674
C4 -0.065 0.551 2.017
C5 0.075 0.982 0.757
C6 -0.996 1.076 -0.251
C7 -0.967 2.238 -1.235
C8 -0.655 0.869 -1.709
O9 0.677 0.656 -2.063
C10 1.150 -0.622 -1.930
C11 0.403 -1.681 -1.425
C12 0.991 -2.941 -1.330
C13 2.303 -3.148 -1.728
C14 3.040 -2.077 -2.231
C15 2.469 -0.819 -2.335
H16 -1.546 2.591 2.095
H17 -2.885 0.960 3.938
H18 -1.274 1.621 4.230
H19 -1.146 -0.694 3.367
H20 -2.067 -0.230 1.942
H21 0.819 0.553 2.645
H22 1.059 1.286 0.421
H23 -1.980 0.747 0.051
H24 -1.904 2.687 -1.524
H25 -0.125 2.910 -1.156
H26 -1.372 0.344 -2.328
H27 -0.613 -1.531 -1.096
H28 0.410 -3.762 -0.934
H29 2.750 -4.128 -1.646
H30 4.064 -2.224 -2.546
H31 3.024 0.021 -2.725

12.6 kcal/mol higher:
atom x y z
O1 -2.317 2.392 2.623
C2 -1.951 1.251 3.446
C3 -1.324 0.136 2.680
C4 -0.062 0.534 1.998
C5 0.037 0.992 0.724
C6 -1.007 1.070 -0.283
C7 -0.968 2.226 -1.230
C8 -0.660 0.867 -1.713
O9 0.705 0.663 -2.113
C10 1.173 -0.593 -1.908
C11 0.377 -1.680 -1.371
C12 1.007 -2.927 -1.333
C13 2.324 -3.123 -1.763
C14 3.019 -2.070 -2.206
C15 2.457 -0.834 -2.324
H16 -1.536 2.626 2.122
H17 -2.877 0.930 3.975
H18 -1.246 1.628 4.251
H19 -1.135 -0.709 3.368
H20 -2.034 -0.258 1.920
H21 0.834 0.556 2.647
H22 1.048 1.249 0.435
H23 -1.974 0.730 0.061
H24 -1.919 2.690 -1.512
H25 -0.112 2.895 -1.136
H26 -1.332 0.319 -2.328
H27 -0.636 -1.522 -1.104
H28 0.407 -3.768 -0.937
H29 2.773 -4.161 -1.647
H30 4.082 -2.198 -2.573
H31 3.022 0.014 -2.736